Geometry and vibrations, calculated (isolated molecules, Å, at the energy minimum):

**CCO[C@@H]1CCC[C@@H](NN)N1, C7H17N3O**

Vibrational wavenumbers, cm⁻¹: 56, 75, 86, 134, 175, 199, 251, 258, 279, 288, 356, 368, 443, 470, 514, 542, 574, 722, 792, 816, 827, 836, 876, 883, 929, 937, 975, 998, 1017, 1077, 1086, 1114, 1123, 1136, 1157, 1175, 1181, 1192, 1219, 1251, 1294, 1307, 1311, 1343, 1361, 1366, 1381, 1393, 1402, 1406, 1422, 1439, 1476, 1487, 1492, 1497, 1502, 1509, 1513, 1536, 1667, 2889, 2976, 3014, 3016, 3030, 3047, 3048, 3056, 3081, 3095, 3110, 3127, 3134, 3454, 3476, 3543, 3586
Zero-point energy: 671.0 kJ/mol
Entropy at 298.15 K (vibrations below 60 cm^-1 counted as 60): 443.4 J/(mol K)
Rotational constants (GHz): 1.271, 0.887, 0.612

28
CCO[C@@H]1CCC[C@@H](NN)N1 C7H17N3O
N -0.814 0.634 2.459
H -0.833 1.152 -1.907
C -0.141 0.795 -1.136
C 2.029 1.223 0.044
C 1.249 1.308 1.353
H 0.954 2.339 1.558
H -0.218 0.451 3.260
C -0.015 0.478 1.256
H 0.391 -3.155 -1.356
H 0.872 2.658 -1.078
C 1.143 1.604 -1.139
H -2.651 0.089 2.985
N -0.802 0.949 0.132
H -1.170 -3.478 -2.120
H 2.900 1.876 0.083
H 0.109 -2.655 -3.026
H -1.640 -1.190 2.815
H -1.611 -1.019 -2.246
H -1.708 0.500 0.153
N -1.904 -0.292 2.423
C -0.353 -2.762 -2.046
H 0.267 -0.583 1.119
H 1.862 0.955 2.186
H 2.393 0.204 -0.097
H -1.345 -1.544 -0.577
H 1.665 1.437 -2.080
O 0.235 -0.546 -1.463
C -0.863 -1.429 -1.555

**CCO[C@@H]1CCC[C@H](NN)N1, C7H17N3O**

Vibrational wavenumbers, cm⁻¹: 46, 79, 110, 138, 168, 186, 225, 277, 280, 366, 375, 394, 439, 474, 501, 524, 549, 577, 791, 807, 845, 869, 886, 909, 934, 962, 971, 973, 1047, 1061, 1105, 1124, 1128, 1139, 1163, 1172, 1181, 1199, 1226, 1244, 1289, 1315, 1324, 1333, 1345, 1351, 1378, 1389, 1394, 1406, 1416, 1422, 1466, 1489, 1492, 1497, 1504, 1505, 1512, 1523, 1678, 2975, 3008, 3019, 3027, 3036, 3041, 3049, 3088, 3094, 3097, 3099, 3118, 3131, 3446, 3452, 3507, 3563
Zero-point energy: 671.2 kJ/mol
Entropy at 298.15 K (vibrations below 60 cm^-1 counted as 60): 441.5 J/(mol K)
Rotational constants (GHz): 1.454, 0.731, 0.531

28
CCO[C@@H]1CCC[C@H](NN)N1 C7H17N3O
C 2.428 -0.054 0.304
C -0.285 0.424 -0.606
H 1.923 -2.502 1.050
H 1.134 0.328 -2.181
C 0.879 1.021 -1.374
H -2.748 1.910 0.035
N 0.078 -0.814 0.077
H 0.854 0.107 1.754
H 0.571 1.961 -1.833
H 0.367 -1.474 -0.642
H -0.418 -2.214 1.849
N 0.433 -2.466 2.344
H -3.458 1.808 -1.579
H 2.798 -0.807 -0.402
H -2.452 -0.605 0.024
H -4.286 1.081 -0.194
H 1.829 2.006 0.282
C 1.200 -0.615 1.005
H 3.217 0.126 1.034
H 2.932 1.586 -1.011
C 2.073 1.227 -0.446
O -1.322 0.177 -1.515
H -0.607 1.129 0.174
H 0.374 -2.088 3.279
N 1.542 -1.832 1.706
C -2.588 -0.037 -0.898
H -3.155 -0.654 -1.592
C -3.311 1.271 -0.644

**CCO[C@@H]1CCC[C@H](NO)[C@@H]1O, C8H17NO3**

Vibrational wavenumbers, cm⁻¹: 45, 68, 86, 101, 153, 186, 219, 241, 251, 285, 309, 313, 327, 390, 399, 424, 470, 516, 575, 635, 679, 819, 826, 867, 888, 907, 922, 928, 962, 1015, 1037, 1050, 1058, 1103, 1124, 1140, 1149, 1164, 1189, 1200, 1207, 1249, 1268, 1284, 1304, 1311, 1327, 1344, 1356, 1374, 1382, 1390, 1403, 1409, 1419, 1434, 1444, 1491, 1493, 1496, 1505, 1508, 1508, 1535, 2984, 2999, 3020, 3031, 3041, 3046, 3050, 3051, 3053, 3087, 3101, 3104, 3130, 3136, 3468, 3791, 3843
Zero-point energy: 678.3 kJ/mol
Entropy at 298.15 K (vibrations below 60 cm^-1 counted as 60): 468.7 J/(mol K)
Rotational constants (GHz): 1.328, 0.612, 0.470

29
CCO[C@@H]1CCC[C@H](NO)[C@@H]1O C8H17NO3
C -3.155 -2.203 -1.108
H 2.456 2.266 1.249
C 0.619 -0.142 -0.409
C -0.875 1.331 0.986
H -0.525 0.399 -1.860
C 0.359 1.906 1.672
C -0.611 -0.079 0.493
H -3.100 -1.776 -2.108
H 4.209 -0.971 -0.744
O 0.381 0.595 -1.600
H 2.104 -0.160 1.128
H 0.844 -1.182 -0.661
C 1.569 1.884 0.745
H 2.709 0.914 -1.479
H 0.157 2.925 2.002
H -0.455 -0.749 1.349
H -3.300 -3.278 -1.199
H -1.023 -2.339 -0.851
N 3.012 0.487 -0.607
H -1.144 1.949 0.128
O 3.290 -0.875 -0.997
O -1.760 -0.500 -0.234
H -1.933 -2.343 0.665
C 1.844 0.464 0.269
H 1.379 2.521 -0.122
C -1.890 -1.909 -0.340
H -1.731 1.314 1.659
H 0.583 1.323 2.571
H -4.015 -1.775 -0.597

**CCO[C@@H]1CCC[C@H](NO)[C@H]1O, C8H17NO3**

Vibrational wavenumbers, cm⁻¹: 47, 60, 90, 110, 140, 170, 234, 254, 268, 286, 303, 321, 346, 373, 415, 425, 460, 515, 558, 567, 659, 824, 846, 853, 871, 889, 922, 946, 962, 1032, 1055, 1070, 1094, 1106, 1128, 1139, 1151, 1161, 1179, 1192, 1199, 1237, 1259, 1289, 1308, 1314, 1335, 1343, 1351, 1368, 1380, 1385, 1397, 1408, 1416, 1442, 1446, 1493, 1495, 1498, 1508, 1509, 1514, 1534, 2969, 2994, 3019, 3023, 3032, 3034, 3040, 3046, 3050, 3085, 3091, 3099, 3130, 3135, 3481, 3816, 3845
Zero-point energy: 677.9 kJ/mol
Entropy at 298.15 K (vibrations below 60 cm^-1 counted as 60): 469.1 J/(mol K)
Rotational constants (GHz): 1.586, 0.546, 0.444

29
CCO[C@@H]1CCC[C@H](NO)[C@H]1O C8H17NO3
C -0.078 2.494 -0.231
H -0.807 2.521 -1.044
H -1.436 -2.103 1.866
H 2.484 1.491 -2.084
H -1.937 0.440 0.049
H 1.865 1.641 0.117
O 1.803 -0.585 -1.154
N 1.752 2.153 -1.844
C -1.185 0.503 0.839
H 0.280 3.512 -0.079
H 0.294 -2.463 1.954
H 0.756 -0.352 1.240
C -0.865 -3.908 0.847
H -0.019 -4.301 0.285
H 0.800 2.926 -3.287
C 0.650 0.172 -0.825
C 1.089 1.619 -0.656
O -0.349 -1.704 0.152
H 1.526 -1.506 -1.156
C -0.586 -2.496 1.301
H -1.640 0.121 1.754
C -0.741 1.951 1.031
H -0.036 2.006 1.866
H -0.082 0.115 -1.638
C 0.003 -0.358 0.439
H -1.745 -3.933 0.208
H -1.596 2.570 1.301
H -1.040 -4.553 1.707
O 0.839 2.027 -2.956

**CCO[C@@H]1CCC[C@H](Nc2c[nH]nc2CCO)C[C@H]1C, C15H27N3O2**

Vibrational wavenumbers, cm⁻¹: 14, 26, 41, 52, 59, 75, 96, 107, 138, 159, 170, 201, 206, 235, 240, 257, 273, 285, 307, 312, 332, 338, 383, 411, 420, 430, 463, 478, 499, 520, 564, 573, 586, 650, 652, 658, 707, 756, 782, 813, 824, 836, 856, 885, 905, 913, 931, 943, 952, 975, 977, 1014, 1046, 1064, 1077, 1078, 1084, 1091, 1102, 1110, 1128, 1140, 1150, 1158, 1173, 1190, 1198, 1224, 1228, 1236, 1247, 1255, 1263, 1284, 1305, 1308, 1328, 1336, 1341, 1350, 1354, 1366, 1390, 1391, 1396, 1402, 1404, 1410, 1411, 1414, 1422, 1447, 1455, 1478, 1480, 1487, 1491, 1492, 1494, 1496, 1501, 1508, 1509, 1512, 1516, 1534, 1562, 1636, 2947, 2982, 3007, 3010, 3012, 3014, 3016, 3018, 3027, 3028, 3035, 3043, 3049, 3060, 3069, 3074, 3078, 3083, 3100, 3101, 3123, 3129, 3134, 3269, 3544, 3702, 3758
Zero-point energy: 1101.4 kJ/mol
Entropy at 298.15 K (vibrations below 60 cm^-1 counted as 60): 625.1 J/(mol K)
Rotational constants (GHz): 0.922, 0.119, 0.116

47
CCO[C@@H]1CCC[C@H](Nc2c[nH]nc2CCO)C[C@H]1C C15H27N3O2
H -3.485 -3.659 4.342
H -0.612 -3.095 0.685
C -3.720 -2.598 4.404
N 0.016 3.095 -3.067
C 1.068 1.667 -1.785
H -0.348 0.673 0.216
H -0.670 3.675 -3.510
H -1.920 -0.532 1.633
C 1.935 2.251 -2.741
H -0.457 -0.464 -2.079
H -0.658 0.068 3.944
C -1.532 -1.664 -0.669
H -2.322 -0.908 -0.599
C 0.046 0.216 3.127
C 0.404 -0.032 -0.155
H -1.856 -2.371 -1.435
C 3.956 2.584 -4.201
O 3.867 3.993 -4.240
C -0.247 -0.998 -1.151
H 3.439 2.138 -5.056
H 5.013 2.340 -4.282
H 1.402 -1.741 0.664
N 1.447 0.780 -0.777
H 0.494 -1.768 -1.390
H 2.926 4.196 -4.200
H -1.128 2.094 -1.574
H 3.583 0.919 -2.910
H -3.213 -2.184 5.274
H 1.028 0.424 3.552
H -0.264 1.097 2.561
H 2.249 0.227 -1.043
C 3.398 1.999 -2.912
C -1.333 -1.435 1.863
H 0.497 -1.849 2.805
H -4.794 -2.485 4.539
N 1.277 3.117 -3.511
H -2.353 -2.977 0.806
O -1.870 -2.023 3.041
H 3.943 2.416 -2.062
C -3.272 -1.886 3.150
H -3.532 -0.822 3.194
H 1.876 -0.214 1.382
C 1.017 -0.785 1.029
C -1.444 -2.387 0.674
H -3.772 -2.310 2.272
C 0.090 -1.015 2.227
C -0.166 2.232 -2.032